Electron affinities of radicals (calculated, isolated molecules, 298.15 K, machine-learned potential, ±0.02 eV)

radical	anion	electron affinity (eV)
[CH2]S(=O)(=O)C1CC(=O)OC1=O	[CH2-]S(=O)(=O)C1CC(=O)OC1=O	3.054
CS(=O)(=O)[C]1CC(=O)OC1=O	CS(=O)(=O)[C-]1CC(=O)OC1=O	3.670
CS(=O)(=O)C1[CH]C(=O)OC1=O	CS(=O)(=O)C1[CH-]C(=O)OC1=O	3.261